Conformers, computed (isolated molecules, atoms numbered as in the SMILES, hydrogens last, ±0.1 kcal/mol):

C(=N\[C@@H]1CCC[C@@H](OCc2cccnc2)C1)/c1ccccc1:

| conformer | shape | relative energy (kcal/mol) |
| --- | --- | --- |
| 1 | C1-N2-C3-C4 -118°; C6-C7-O8-C9 66°; C7-O8-C9-C10 -175°; O8-C9-C10-C11 -7°; N2-C1-C17-C18 -180°; N2 on C3 axial; O8 on C7 equatorial | 0.00 |
| 2 | C1-N2-C3-C4 -123°; C6-C7-O8-C9 -175°; C7-O8-C9-C10 -96°; O8-C9-C10-C11 142°; N2-C1-C17-C18 -4° | 1.59 |
| 3 | C1-N2-C3-C4 -126°; C6-C7-O8-C9 -170°; C7-O8-C9-C10 -180°; O8-C9-C10-C11 42°; N2-C1-C17-C18 -1° | 2.70 |
| 4 | C1-N2-C3-C4 -132°; C6-C7-O8-C9 -155°; C7-O8-C9-C10 -80°; O8-C9-C10-C11 120°; N2-C1-C17-C18 -1° | 2.72 |
| 5 | C1-N2-C3-C4 -120°; C6-C7-O8-C9 -65°; C7-O8-C9-C10 -177°; O8-C9-C10-C11 80°; N2-C1-C17-C18 -2° | 3.27 |

C(=N\[C@@H]1CCC[C@H](OCc2cccnc2)C1)/c1ccccc1:

| conformer | shape | relative energy (kcal/mol) |
| --- | --- | --- |
| 1 | C1-N2-C3-C4 -120°; C6-C7-O8-C9 161°; C7-O8-C9-C10 -68°; O8-C9-C10-C11 -52°; N2-C1-C17-C18 179°; N2 on C3 equatorial; O8 on C7 equatorial | 0.00 |
| 2 | C1-N2-C3-C4 -120°; C6-C7-O8-C9 67°; C7-O8-C9-C10 61°; O8-C9-C10-C11 53°; N2-C1-C17-C18 -1°; N2 on C3 equatorial; O8 on C7 equatorial | 0.14 |
| 3 | C1-N2-C3-C4 -119°; C6-C7-O8-C9 70°; C7-O8-C9-C10 169°; O8-C9-C10-C11 5°; N2-C1-C17-C18 -180°; N2 on C3 equatorial; O8 on C7 equatorial | 0.70 |
| 4 | C1-N2-C3-C4 -122°; C6-C7-O8-C9 148°; C7-O8-C9-C10 76°; O8-C9-C10-C11 56°; N2-C1-C17-C18 2°; N2 on C3 equatorial; O8 on C7 equatorial | 0.82 |
| 5 | C1-N2-C3-C4 -121°; C6-C7-O8-C9 72°; C7-O8-C9-C10 172°; O8-C9-C10-C11 58°; N2-C1-C17-C18 0°; N2 on C3 equatorial; O8 on C7 equatorial | 0.97 |

C1CC23CCN[C@@H]2CC[C@H]3N1:

| conformer | shape | relative energy (kcal/mol) |
| --- | --- | --- |
| 1 | differs in other angles | 0.00 |
| 2 | differs in other angles | 0.94 |
| 3 | differs in other angles | 1.74 |
| 4 | differs in other angles | 1.76 |
| 5 | differs in other angles | 2.93 |